# Bond lengths and angles of c1ccc2c(c1)ncc1cnccc12 (calculated, isolated molecules, atoms numbered as in the SMILES, hydrogens last)

bond: length (Å)
- C1:C2: 1.404
- C2:C3: 1.377
- C3:C4: 1.408
- C4:C5: 1.412
- C5:C6: 1.407
- C5:N7: 1.385
- N7:C8: 1.296
- C8:C9: 1.433
- C9:C10: 1.407
- C10:N11: 1.319
- N11:C12: 1.352
- C12:C13: 1.377
- C13:C14: 1.406
- C6:C1: 1.376
- C14:C9: 1.402
- C14:C4: 1.443

angle: value (degrees)
- C2-C1-C6: 120.1
- C1-C2-C3: 120.2
- C2-C3-C4: 120.7
- C3-C4-C5: 119.0
- C3-C4-C14: 123.3
- C5-C4-C14: 117.7
- C4-C5-C6: 119.6
- C4-C5-N7: 123.6
- C6-C5-N7: 116.8
- C5-C6-C1: 120.5
- C5-N7-C8: 117.6
- N7-C8-C9: 124.4
- C8-C9-C10: 121.8
- C8-C9-C14: 119.2